## Conformers (calculated, gas phase, atoms numbered as in the SMILES, hydrogens last, ±0.1 kcal/mol)

### CNc1cc(N(C[C@@H]2CCCNC2)C(=O)OC)cnn1

conformer	shape	ΔE (kcal/mol)
1	C1-N2-C3-C4 169°; C4-C5-N6-C7 153°; C5-N6-C7-C8 -65°; N6-C7-C8-C9 -58°; C5-N6-C14-O15 -3°; C7 on C8 equatorial	0.00
2	C1-N2-C3-C4 -169°; C4-C5-N6-C7 131°; C5-N6-C7-C8 -97°; N6-C7-C8-C9 -173°; C5-N6-C14-O15 178°; C7 on C8 equatorial	0.36
3	C1-N2-C3-C4 -168°; C4-C5-N6-C7 160°; C5-N6-C7-C8 108°; N6-C7-C8-C9 -63°; C5-N6-C14-O15 -7°; C7 on C8 equatorial	0.67
4	C1-N2-C3-C4 169°; C4-C5-N6-C7 -32°; C5-N6-C7-C8 94°; N6-C7-C8-C9 -172°; C5-N6-C14-O15 169°; C7 on C8 equatorial	0.81
5	C1-N2-C3-C4 -169°; C4-C5-N6-C7 25°; C5-N6-C7-C8 68°; N6-C7-C8-C9 -174°; C5-N6-C14-O15 6°; C7 on C8 equatorial	1.15

### CNc1cc(N)c(OC)cc1C(F)(F)F

conformer	shape	ΔE (kcal/mol)
1	C1-N2-C3-C4 14°; C4-C5-N6-H21 29°; C5-C7-O8-C9 179°; C10-C11-C12-F13 -7°	0.00
2	C1-N2-C3-C4 -12°; C4-C5-N6-H21 157°; C5-C7-O8-C9 -93°; C10-C11-C12-F13 126°	1.30
3	C1-N2-C3-C4 -13°; C4-C5-N6-H21 -26°; C5-C7-O8-C9 92°; C10-C11-C12-F13 126°	1.31